Reaction enthalpies from bond strengths, computed (gas phase, 298.15 K, bond dissociation enthalpies in kcal/mol, ±0.4 kcal/mol)

O=C=CCCCl + F (hydrogen fluoride) → O=C=C(F)CCCl + [H][H] (hydrogen): ΔH 33.5 kcal/mol
  broken: C-H in O=C=CCCCl 101.5, F-H in F (hydrogen fluoride) 136.3
  formed: C-F in O=C=C(F)CCCl 100.2, H-H in [H][H] (hydrogen) 104.1